# Geometry of C[C@H]1CN([Si](C)(C)C)[C@H]1C(F)(F)F, C8H16F3NSi (calculated, isolated molecules, Å, at the energy minimum)

29
C[C@H]1CN([Si](C)(C)C)[C@H]1C(F)(F)F
F -1.920 0.729 1.379
C 0.250 1.301 0.579
H 0.509 2.232 3.451
H -2.502 -0.585 -1.311
H -0.099 -0.033 -3.789
C 0.994 0.847 1.864
F -1.795 1.872 -0.438
C -1.799 -1.412 -1.408
H 2.140 -1.964 -1.720
C 0.473 1.163 3.249
C 1.100 -2.275 -1.625
H -0.450 1.294 -2.689
H -0.552 0.826 3.383
C 0.181 0.417 -2.835
H -2.042 -1.956 -2.323
H -1.961 -2.088 -0.567
H 1.092 0.660 3.992
H 1.217 0.750 -2.912
F -1.340 2.808 1.451
Si -0.033 -0.805 -1.447
H 1.023 -2.935 -0.759
N 0.457 -0.024 0.014
H 2.029 1.173 1.773
C 0.858 -0.589 1.315
H 1.770 -1.187 1.287
H 0.703 2.128 0.026
H 0.838 -2.862 -2.507
C -1.208 1.673 0.754
H 0.067 -1.159 1.813

Rotational constants (GHz): 1.042, 0.544, 0.444